Interaction energies (calculated, gas phase, molecules kept rigid in the shapes that they have in contact, zero with the same shapes far apart, ±0.4 kJ/mol):

CC[C@@H](O)CO and CBr, H···Br

| distance (Å) | energy (kJ/mol) |
| --- | --- |
| 2.22 | -9 |
| 2.42 | -17 |
| 2.62 | -19 |
| 2.82 | -18 |
| 3.02 | -16 |
| 3.32 | -12 |
| 3.62 | -9 |
| 4.12 | -5 |
| 4.62 | -3 |
| 5.62 | -1 |
| 6.62 | -1 |
| 8.62 | 0 |

CC(N)=O and CF, H···F

| distance (Å) | energy (kJ/mol) |
| --- | --- |
| 1.59 | -8 |
| 1.79 | -23 |
| 1.99 | -26 |
| 2.19 | -24 |
| 2.39 | -21 |
| 2.69 | -16 |
| 2.99 | -12 |
| 3.49 | -7 |
| 3.99 | -5 |
| 4.99 | -2 |
| 5.99 | -1 |
| 7.99 | -1 |

CC(=S)Cl and N#Cc1ccccc1, S···C

| distance (Å) | energy (kJ/mol) |
| --- | --- |
| 3.30 | -14 |
| 3.50 | -21 |
| 3.70 | -22 |
| 3.90 | -21 |
| 4.10 | -19 |
| 4.40 | -15 |
| 4.70 | -12 |
| 5.20 | -8 |
| 5.70 | -5 |
| 6.70 | -2 |
| 7.70 | -1 |
| 9.70 | 0 |

C=CCN(C)C and CNC(C)=O, C···C

| distance (Å) | energy (kJ/mol) |
| --- | --- |
| 3.13 | -9 |
| 3.33 | -16 |
| 3.53 | -17 |
| 3.73 | -16 |
| 3.93 | -14 |
| 4.23 | -11 |
| 4.53 | -8 |
| 5.03 | -5 |
| 5.53 | -3 |
| 6.53 | -1 |
| 7.53 | -1 |
| 9.53 | 0 |

C=C(C)C(=O)O and CS, H···S

| distance (Å) | energy (kJ/mol) |
| --- | --- |
| 1.90 | -13 |
| 2.10 | -28 |
| 2.30 | -32 |
| 2.50 | -30 |
| 2.70 | -26 |
| 3.00 | -20 |
| 3.30 | -14 |
| 3.80 | -9 |
| 4.30 | -5 |
| 5.30 | -2 |
| 6.30 | -1 |
| 8.30 | 0 |

COC=O and CC(C)C, C···C

| distance (Å) | energy (kJ/mol) |
| --- | --- |
| 3.22 | -3 |
| 3.42 | -8 |
| 3.62 | -9 |
| 3.82 | -9 |
| 4.02 | -7 |
| 4.32 | -6 |
| 4.62 | -4 |
| 5.12 | -2 |
| 5.62 | -1 |
| 6.62 | -1 |
| 7.62 | 0 |
| 9.62 | 0 |